# Isomers (calculated, isolated molecules, 298.15 K)

## C6H7F3O3S (±1 kJ/mol)

| isomer | ΔH relative to the lowest isomer listed (kJ/mol) |
| --- | --- |
| C[S@](=O)C(=O)/C=C\[C@H](O)C(F)(F)F | 0 |
| C[S@](=O)C(=O)/C=C/[C@H](O)C(F)(F)F | 6 |
| C[S@](=O)C(=O)/C=C/[C@@H](O)C(F)(F)F | 6 |
| C[S@](=O)C(=O)/C=C\[C@@H](O)C(F)(F)F | 9 |

## C10H12O3S2 (±3 kJ/mol)

| isomer | ΔH relative to the lowest isomer listed (kJ/mol) |
| --- | --- |
| CS(=O)(=O)COC(=S)Cc1ccccc1 | 0 |
| C[S@](=O)CC(=O)SCOc1ccccc1 | 33 |
| C[S@](=O)CC(=S)OCOc1ccccc1 | 67 |

## C12H8N2 (±3 kJ/mol)

| isomer | ΔH relative to the lowest isomer listed (kJ/mol) |
| --- | --- |
| c1ccc2c(c1)ccc1ccnnc12 | 0 |
| C#Cc1cccnc1-c1ccncc1 | 139 |

## C14H22F2O (±1.1 kJ/mol)

| isomer | ΔH relative to the lowest isomer listed (kJ/mol) |
| --- | --- |
| FC(F)[C@H]1CCCC[C@H]2C[C@@H]3CCCO[C@@H]3[C@@H]21 | 0 |
| FC(F)[C@H]1CCCC[C@H]2C[C@H]3CCCO[C@H]3[C@@H]21 | 1 |
| FC(F)[C@H]1CCCC[C@H]2C[C@H]3CCCO[C@@H]3[C@@H]21 | 10 |
| FC(F)[C@H]1CCCC[C@H]2C[C@@H]3CCCO[C@@H]3[C@H]21 | 21 |

## C14H18O3S (±1.2 kJ/mol)

| isomer | ΔH relative to the lowest isomer listed (kJ/mol) |
| --- | --- |
| COc1ccc(C(=O)O[C@@]23CCC[C@@H]2CCC3)s1 | 0 |
| COc1ccc(C(=O)O[C@@]23CCC[C@H]2CCC3)s1 | 32 |

## C10H21NO (±2 kJ/mol)

| isomer | ΔH relative to the lowest isomer listed (kJ/mol) |
| --- | --- |
| CC(C)(C)[C@]1(CO)CCCNC1 | 0 |
| C[C@H](OC1CCCCC1)N(C)C | 14 |
| CC[C@H]1CCCN[C@H](CO)CC1 | 14 |
| CO[C@@]1(C)CC[C@@H](N(C)C)CC1 | 40 |
| CO[C@H]1CCCC[C@@H](CN)CC1 | 46 |
| COCC(C)(C)N1CCCCC1 | 51 |
| CC(C)(C)[C@H]1CCC[C@@H](NO)C1 | 83 |
| CC(C)(C)C1(NO)CCCCC1 | 101 |